# Calculated isomers (gas phase, 298.15 K, ±0.2 kcal/mol)

## C11H11NO

isomer	relative enthalpy (kcal/mol)
Cc1ccc(/C=C\OCC#N)cc1	0.7
Cc1ccc(/C=C/OCC#N)cc1	0.0

## C2H6F2Si

isomer	relative enthalpy (kcal/mol)
C[SiH2]C(F)F	1.6
FC(F)C[SiH3]	0.0